Computed forces (±0.009 eV/Å), one bond to hydrogen stretched or pressed. Atoms in the order of the SMILES, hydrogens last

molecule	bond	relaxed length (Å)	length (Å)	force on H, away from its neighbour (eV/Å)	energy above the relaxed shape (eV)
C=C[C@H](CCl)C[C@@H](C=C)c1cccs1	C4–H19	1.086	1.411	-4.499	0.995